**Conformers, computed (gas phase, atoms numbered as in the SMILES, hydrogens last, ±0.4 kJ/mol)**

CO[C@H](C(F)F)[C@](S)(c1nnsn1)n1ccnc1

| conformer | shape | ΔE (kJ/mol) |
| --- | --- | --- |
| 1 | C1-O2-C3-C4 -101°; O2-C3-C4-F5 67°; O2-C3-C7-S8 -46°; C3-C7-S8-H24 -163°; C3-C7-C9-N10 27° | 0.00 |
| 2 | C1-O2-C3-C4 -103°; O2-C3-C4-F5 -176°; O2-C3-C7-S8 -50°; C3-C7-S8-H24 42°; C3-C7-C9-N10 -164° | 7.10 |
| 3 | C1-O2-C3-C4 -93°; O2-C3-C4-F5 66°; O2-C3-C7-S8 56°; C3-C7-S8-H24 -165°; C3-C7-C9-N10 -23° | 8.03 |
| 4 | C1-O2-C3-C4 -78°; O2-C3-C4-F5 90°; O2-C3-C7-S8 61°; C3-C7-S8-H24 -32°; C3-C7-C9-N10 -27° | 10.41 |
| 5 | C1-O2-C3-C4 -109°; O2-C3-C4-F5 58°; O2-C3-C7-S8 -57°; C3-C7-S8-H24 -73°; C3-C7-C9-N10 61° | 12.09 |

CO[C@H](C(F)F)[C@@](S)(c1nnsn1)n1ccnc1

| conformer | shape | ΔE (kJ/mol) |
| --- | --- | --- |
| 1 | C1-O2-C3-C4 -89°; O2-C3-C4-F5 -175°; O2-C3-C7-S8 63°; C3-C7-S8-H24 -57°; C3-C7-C9-N10 -126° | 0.00 |
| 2 | C1-O2-C3-C4 -74°; O2-C3-C4-F5 -21°; O2-C3-C7-S8 -168°; C3-C7-S8-H24 68°; C3-C7-C9-N10 -53° | 2.03 |
| 3 | C1-O2-C3-C4 -75°; O2-C3-C4-F5 94°; O2-C3-C7-S8 66°; C3-C7-S8-H24 -35°; C3-C7-C9-N10 -166° | 3.49 |
| 4 | C1-O2-C3-C4 -72°; O2-C3-C4-F5 96°; O2-C3-C7-S8 64°; C3-C7-S8-H24 -49°; C3-C7-C9-N10 42° | 6.46 |
| 5 | C1-O2-C3-C4 -91°; O2-C3-C4-F5 165°; O2-C3-C7-S8 -178°; C3-C7-S8-H24 168°; C3-C7-C9-N10 -21° | 10.16 |

CO[C@H](C(F)F)[Si](C)(C)c1nnncc1F

| conformer | shape | ΔE (kJ/mol) |
| --- | --- | --- |
| 1 | C1-O2-C3-C4 -98°; O2-C3-C4-F5 72°; O2-C3-Si7-C8 67°; C3-Si7-C10-N11 -46° | 0.00 |
| 2 | C1-O2-C3-C4 -85°; O2-C3-C4-F5 73°; O2-C3-Si7-C8 -158°; C3-Si7-C10-N11 141° | 1.20 |
| 3 | C1-O2-C3-C4 -91°; O2-C3-C4-F5 -178°; O2-C3-Si7-C8 -66°; C3-Si7-C10-N11 63° | 1.46 |
| 4 | C1-O2-C3-C4 -90°; O2-C3-C4-F5 -169°; O2-C3-Si7-C8 75°; C3-Si7-C10-N11 60° | 2.33 |
| 5 | C1-O2-C3-C4 -92°; O2-C3-C4-F5 53°; O2-C3-Si7-C8 57°; C3-Si7-C10-N11 3° | 2.56 |

CO[C@H](C(N)=O)N(CN)c1cc(Br)c(Cl)c(CO)c1

| conformer | shape | ΔE (kJ/mol) |
| --- | --- | --- |
| 1 | C1-O2-C3-C4 -77°; O2-C3-C4-N5 -172°; C3-C4-N5-H24 20°; O2-C3-N7-C8 -69°; C3-N7-C8-N9 83° | 0.00 |
| 2 | C1-O2-C3-C4 -76°; O2-C3-C4-N5 -172°; C3-C4-N5-H24 178°; O2-C3-N7-C8 61°; C3-N7-C8-N9 -82° | 1.10 |
| 3 | C1-O2-C3-C4 -168°; O2-C3-C4-N5 -6°; C3-C4-N5-H24 174°; O2-C3-N7-C8 82°; C3-N7-C8-N9 -65° | 4.33 |
| 4 | C1-O2-C3-C4 -81°; O2-C3-C4-N5 -17°; C3-C4-N5-H24 -11°; O2-C3-N7-C8 -68°; C3-N7-C8-N9 -69° | 9.31 |
| 5 | C1-O2-C3-C4 -78°; O2-C3-C4-N5 -173°; C3-C4-N5-H24 174°; O2-C3-N7-C8 -60°; C3-N7-C8-N9 -158° | 10.81 |

CO[C@H]([C@H]1CC[C@H]2SCN[C@@H]2C[C@H]1S(N)(=O)=O)[C@@H](O)C=O

| conformer | shape | ΔE (kJ/mol) |
| --- | --- | --- |
| 1 | C1-O2-C3-C4 -127°; O2-C3-C4-C5 -72°; C12-C13-S14-N15 -59°; C13-S14-N15-H39 -117°; O2-C3-C18-O19 175°; hydrogen bond O19-H···O21 2.03 Å | 0.00 |
| 2 | C1-O2-C3-C4 -122°; O2-C3-C4-C5 58°; C12-C13-S14-N15 -66°; C13-S14-N15-H39 -102°; O2-C3-C18-O19 -171°; hydrogen bond O19-H···O21 1.96 Å | 5.77 |
| 3 | C1-O2-C3-C4 -157°; O2-C3-C4-C5 58°; C12-C13-S14-N15 -163°; C13-S14-N15-H39 -127°; O2-C3-C18-O19 -82°; hydrogen bond O19-H···O21 2.03 Å | 6.04 |
| 4 | C1-O2-C3-C4 -85°; O2-C3-C4-C5 149°; C12-C13-S14-N15 178°; C13-S14-N15-H39 137°; O2-C3-C18-O19 -179°; hydrogen bond N15-H···O2 2.24 Å; hydrogen bond O19-H···O21 1.99 Å | 14.54 |
| 5 | C1-O2-C3-C4 -72°; O2-C3-C4-C5 -169°; C12-C13-S14-N15 -56°; C13-S14-N15-H39 -116°; O2-C3-C18-O19 -142°; hydrogen bond O19-H···O21 2.01 Å | 16.57 |

CO[C@H]([C@H]1CC[C@H]2SCN[C@@H]2C[C@@H]1S(N)(=O)=O)[C@H](O)C=O

| conformer | shape | ΔE (kJ/mol) |
| --- | --- | --- |
| 1 | C1-O2-C3-C4 -177°; O2-C3-C4-C5 45°; C12-C13-S14-N15 -69°; C13-S14-N15-H39 -116°; O2-C3-C18-O19 48°; hydrogen bond O19-H···O16 2.06 Å | 0.00 |
| 2 | C1-O2-C3-C4 -145°; O2-C3-C4-C5 -37°; C12-C13-S14-N15 -81°; C13-S14-N15-H39 147°; O2-C3-C18-O19 -167°; hydrogen bond N15-H···O19 2.27 Å; hydrogen bond O19-H···O21 2.03 Å | 2.62 |
| 3 | C1-O2-C3-C4 69°; O2-C3-C4-C5 37°; C12-C13-S14-N15 58°; C13-S14-N15-H39 119°; O2-C3-C18-O19 71°; hydrogen bond O19-H···O16 1.91 Å | 3.76 |
| 4 | C1-O2-C3-C4 -145°; O2-C3-C4-C5 -73°; C12-C13-S14-N15 172°; C13-S14-N15-H39 -110°; O2-C3-C18-O19 -62°; hydrogen bond O19-H···O21 2.00 Å | 4.97 |
| 5 | C1-O2-C3-C4 -149°; O2-C3-C4-C5 36°; C12-C13-S14-N15 -71°; C13-S14-N15-H39 -119°; O2-C3-C18-O19 -174°; hydrogen bond O19-H···O21 2.11 Å | 6.43 |